## Geometry of O=Cc1ccc2ccc(Cl)nc2c1, C10H6ClNO, computed (isolated molecules, Å, at the energy minimum)

Rotational constants (GHz): 2.020, 0.359, 0.305

19
O=Cc1ccc2ccc(Cl)nc2c1
C 0.278 -1.545 -2.395
Cl 0.851 -2.100 -3.932
C 1.020 1.063 -0.095
C -1.072 -0.200 1.277
C 0.403 -0.069 -0.672
C 1.259 2.718 1.710
C -0.653 -0.706 0.021
C -0.461 0.897 1.820
H -0.762 1.299 2.776
H -2.055 -2.352 -0.089
C 0.595 1.532 1.124
O 0.960 3.199 2.779
N 0.858 -0.503 -1.885
H 2.067 3.152 1.096
H -1.203 -3.123 -2.307
C -1.245 -1.838 -0.588
H -1.881 -0.696 1.796
C -0.786 -2.267 -1.800
H 1.827 1.541 -0.635